**Isomers (computed, isolated molecules, 298.15 K)**

C10H12O2 (±0.2 kcal/mol)

isomer: relative enthalpy (kcal/mol)
- C=CCOC/C=C\c1ccco1: 1.7
- C=CCOC/C=C/c1ccco1: 0.0

C8H14O (±0.19 kcal/mol)

- CO[C@@H]1CCC=C[C@@H]1C: 0.9
- CO[C@@H]1CCC=C[C@H]1C: 0.0

C17H33NO3SSi (±0.3 kcal/mol)

- C[Si](C)(C)[C@@H]1C[C@H](S(N)(=O)=O)CC[C@@H]1CC(=O)C1CCCCC1: 0.5
- C[Si](C)(C)[C@@H]1C[C@H](S(N)(=O)=O)CC[C@H]1CC(=O)C1CCCCC1: 0.0

C7H16O3SSi (±0.2 kcal/mol)

- C[Si](C)(C)C/C(O)=C\S(C)(=O)=O: 6.3
- C[Si](C)(C)C/C(O)=C/S(C)(=O)=O: 0.0

C5H5NO4 (±0.5 kcal/mol)

- COc1cc([N+](=O)[O-])co1: 57.7
- COc1cc(C(=O)O)on1: 0.0

C8H10NO3PS (±0.6 kcal/mol)

- C[S@@](=O)C[P@@H]c1ccc([N+](=O)[O-])cc1: 62.8
- CP(C)[C@@H](S)C(=O)c1ncc(C=O)o1: 0.0

C6H10OS2 (±0.19 kcal/mol)

- C=C(/C=C\[S@@](C)=O)SC: 4.0
- C=C(/C=C/[S@@](C)=O)SC: 0.0

C7H13N3O2S2 (±0.2 kcal/mol)

- O=C(N[C@@H]1CSCN1)N[C@@H]1OCCS1: 0.0
- O=C(N[C@@H]1CSCN1)N[C@H]1OCCS1: 0.0